Calculated electron affinities of radicals (gas phase, 298.15 K, ±3 kJ/mol)

radical	anion	electron affinity (kJ/mol)
O=C(O)[CH]NC(=O)CCc1ccccc1	O=C(O)[CH-]NC(=O)CCc1ccccc1	173.2
O=C(O)CNC(=O)[CH]Cc1ccccc1	O=C(O)CNC(=O)[CH-]Cc1ccccc1	250.7
COC(=O)c1cccc2c1[N]C(C)=C2	COC(=O)c1cccc2cc(C)[n-]c12	258.0
Cc1noc(N([O])C=NO)n1	Cc1noc(N([O-])C=NO)n1	275.5
O=C(O)C[N]C(=O)CCc1ccccc1	O=C(O)C[N-]C(=O)CCc1ccccc1	362.4
[O]C(=O)CNC(=O)CCc1ccccc1	O=C([O-])CNC(=O)CCc1ccccc1	392.8